## Isomers (computed, isolated molecules, 298.15 K)

### C15H14BrF3O2 (±0.013 eV)

isomer: relative enthalpy (eV)
FC(F)(F)O[C@H]1CC[C@H](C#Cc2cccc(Br)c2)CCO1: 0.000
FC(F)(F)O[C@H]1CC[C@@H](C#Cc2cccc(Br)c2)CCO1: 0.139

### C4H8N2O2S (±0.008 eV)

C[S@](=O)[C@](N)(C#N)CO: 0.000
C[S@](=O)[C@@](N)(C#N)CO: 0.075

### C7H14O2S (±0.009 eV)

C[C@H](CO)[C@H]1OCCCS1: 0.000
C[C@H](CO)[C@@H]1OCCCS1: 0.123

### C5H10FNO2 (±0.018 eV)

CCCOC(=O)NCF: 0.000
CN(C)CC(=O)OCF: 0.974
OCN1CCO[C@H](F)C1: 1.187
OCC/C(CCF)=N/O: 2.251